Torsional profiles (calculated, isolated molecules, the rest relaxed at each angle, atoms numbered as in the SMILES, hydrogens last, machine-learned potential, ±0.1 kcal/mol)

C=Cc1cncs1:

| C1-C2-C3-C4 angle (degrees) | relative energy (kcal/mol) |
| --- | --- |
| 0 | 1.7 |
| 30 | 1.7 |
| 60 | 2.7 |
| 90 | 4.1 |
| 120 | 3.1 |
| 150 | 0.9 |
| 180 | 0.0 |
| 210 | 0.9 |
| 240 | 3.1 |
| 270 | 4.1 |
| 300 | 2.7 |
| 330 | 1.7 |

CC(=O)C=C=O:

| C1-C2-C4-C5 angle (degrees) | relative energy (kcal/mol) |
| --- | --- |
| 0 | 0.0 |
| 30 | 1.3 |
| 60 | 5.2 |
| 90 | 10.1 |
| 120 | 5.8 |
| 150 | 1.5 |
| 180 | 0.0 |
| 210 | 1.5 |
| 240 | 5.8 |
| 270 | 10.1 |
| 300 | 5.2 |
| 330 | 1.3 |